Geometry and vibrations of C=C/C=C/S[C@H](C=C)c1ccccc1, C13H14S, computed (isolated molecules, Å, at the energy minimum):

Frequencies (harmonic, cm-1): 26, 41, 50, 69, 83, 122, 148, 173, 208, 248, 269, 285, 361, 370, 409, 418, 481, 523, 578, 626, 645, 676, 709, 753, 798, 842, 855, 857, 861, 916, 929, 937, 958, 962, 968, 988, 1006, 1012, 1019, 1028, 1050, 1096, 1147, 1173, 1176, 1196, 1200, 1240, 1257, 1287, 1309, 1319, 1320, 1340, 1368, 1450, 1457, 1489, 1532, 1615, 1633, 1652, 1677, 1682, 3070, 3142, 3147, 3150, 3153, 3160, 3165, 3175, 3178, 3189, 3198, 3209, 3239, 3245
Zero-point energy: 143.4 kcal/mol
Entropy at 298.15 K (vibrations below 60 cm^-1 counted as 60): 506.3 J/(mol K)
Rotational constants (GHz): 1.422, 0.260, 0.243

28
C=C/C=C/S[C@H](C=C)c1ccccc1 C13H14S
C -0.63 -0.18 -0.11
C -3.06 2.31 1.42
C -2.05 1.77 0.64
C -1.71 0.42 0.75
H -4.53 1.93 2.94
H -0.47 -1.22 0.18
C -0.93 -1.18 -2.37
H 6.29 -1.71 -1.46
S 0.92 0.73 0.26
H -3.32 3.36 1.33
H -0.69 -2.16 -1.99
H -2.14 -1.42 1.76
C 4.32 -1.03 -1.15
C 5.60 -1.20 -0.81
H -3.93 -0.46 3.16
C -0.95 -0.12 -1.57
H -1.52 2.40 -0.06
H 5.97 -0.83 0.14
C 3.34 -0.36 -0.32
C -3.41 0.16 2.45
C 2.06 -0.19 -0.69
H -1.19 0.87 -1.97
H 3.97 -1.40 -2.11
H 3.68 0.02 0.64
H -1.16 -1.09 -3.42
C -3.74 1.51 2.33
C -2.40 -0.37 1.66
H 1.70 -0.57 -1.64